# Geometry and vibrations, calculated (gas phase, Å, at the energy minimum)

## NC[C@]12CCCC[C@@H]1CCCC2, C11H21N

Frequencies (harmonic, cm-1): 79, 138, 148, 200, 233, 272, 287, 319, 325, 346, 368, 411, 426, 473, 495, 513, 559, 572, 700, 797, 816, 834, 845, 857, 876, 886, 910, 932, 959, 977, 997, 1005, 1039, 1053, 1076, 1091, 1100, 1109, 1115, 1152, 1166, 1178, 1182, 1216, 1234, 1267, 1279, 1292, 1302, 1325, 1332, 1348, 1360, 1371, 1374, 1380, 1382, 1386, 1393, 1398, 1405, 1429, 1481, 1489, 1492, 1494, 1495, 1502, 1509, 1512, 1531, 1662, 2964, 3009, 3012, 3015, 3016, 3017, 3021, 3024, 3031, 3034, 3060, 3065, 3066, 3070, 3070, 3076, 3078, 3088, 3100, 3508, 3591
Zero-point energy: 815.7 kJ/mol
Entropy at 298.15 K (vibrations below 60 cm^-1 counted as 60): 424.3 J/(mol K)
Rotational constants (GHz): 1.252, 0.880, 0.652

33
NC[C@]12CCCC[C@@H]1CCCC2
H -1.14 2.10 1.05
H 1.16 -2.13 -0.21
C 1.32 1.24 0.15
H -1.42 -1.89 -1.88
N 0.11 0.57 2.74
C -0.07 -0.50 -0.95
C 1.14 -1.43 -1.06
H 2.46 -0.06 -2.04
C 0.01 0.45 0.26
C -1.40 -1.25 -1.00
H -0.11 0.07 3.59
H 1.41 1.94 0.98
C 2.55 0.34 0.07
H -2.52 0.29 -1.99
H -3.52 -0.80 -1.05
H 3.45 0.94 -0.04
H -1.04 2.04 -0.71
C -2.52 0.73 0.11
H 3.30 -1.31 -1.13
H 1.04 -2.04 -1.96
H 1.07 0.88 2.84
H -2.73 0.21 1.05
H -0.05 0.15 -1.83
H -0.99 -0.82 1.69
C -1.17 1.43 0.19
H -3.31 1.47 -0.01
H 1.27 1.85 -0.76
C 2.44 -0.63 -1.11
H 0.72 -1.11 1.58
H 2.67 -0.23 1.00
C -2.57 -0.27 -1.05
H -1.50 -1.91 -0.13
C -0.03 -0.32 1.59

## CNc1nnc(C(=O)Nc2nn[nH]n2)c2cncc(C(F)(F)F)c12, C11H8F3N9O

Frequencies (harmonic, cm-1): 20, 29, 40, 44, 68, 82, 92, 115, 148, 163, 171, 187, 206, 211, 240, 298, 308, 322, 341, 361, 365, 391, 404, 442, 469, 509, 521, 568, 569, 589, 601, 610, 661, 683, 692, 697, 724, 738, 768, 780, 809, 820, 830, 853, 916, 948, 1012, 1019, 1040, 1060, 1075, 1108, 1138, 1155, 1160, 1162, 1180, 1184, 1188, 1230, 1252, 1254, 1275, 1306, 1335, 1346, 1360, 1390, 1430, 1439, 1466, 1483, 1486, 1500, 1519, 1552, 1564, 1603, 1610, 1621, 1638, 1765, 3053, 3124, 3157, 3223, 3244, 3560, 3667, 3717
Zero-point energy: 568.5 kJ/mol
Entropy at 298.15 K (vibrations below 60 cm^-1 counted as 60): 611.7 J/(mol K)
Rotational constants (GHz): 0.593, 0.111, 0.095

32
CNc1nnc(C(=O)Nc2nn[nH]n2)c2cncc(C(F)(F)F)c12
C 0.96 1.32 -1.69
O 0.80 1.03 -2.86
C -0.73 -0.55 1.66
F -2.11 -4.77 0.96
C -0.40 -1.39 -1.96
C -0.30 -0.72 -0.71
C -1.25 -0.05 3.99
H -1.84 -0.51 4.77
C 0.37 0.54 -0.55
N 2.41 3.30 -3.38
N 3.49 5.04 -2.49
C -0.82 -1.34 0.44
C -1.81 -3.55 1.39
H -1.77 -4.19 -1.14
N 1.69 2.39 -1.26
N -0.02 0.57 1.73
H 1.71 2.55 -0.27
H -0.02 -0.90 -2.84
H -1.62 0.96 3.79
N -1.35 -0.89 2.81
C 2.33 3.31 -2.06
C -1.38 -3.19 -0.99
F -2.94 -3.08 1.98
H -2.04 -1.61 2.81
C -1.35 -2.65 0.27
N 2.98 4.36 -1.49
F -0.89 -3.67 2.35
H 3.40 4.71 -4.49
N -0.94 -2.58 -2.11
N 0.53 1.09 0.63
N 3.14 4.40 -3.58
H -0.22 0.03 4.31

## CN(C)[C@@](N)(C#N)C[Si](C)(C)C, C8H19N3Si

Frequencies (harmonic, cm-1): 46, 68, 85, 113, 132, 150, 162, 175, 182, 186, 193, 202, 222, 223, 238, 243, 281, 307, 329, 403, 427, 449, 480, 593, 617, 635, 664, 680, 698, 706, 724, 739, 778, 810, 837, 863, 884, 885, 946, 986, 1052, 1063, 1110, 1123, 1192, 1209, 1237, 1283, 1287, 1288, 1293, 1297, 1354, 1443, 1453, 1456, 1462, 1464, 1469, 1474, 1476, 1482, 1504, 1506, 1517, 1525, 1658, 2273, 2972, 2979, 3023, 3024, 3027, 3030, 3090, 3100, 3102, 3104, 3106, 3108, 3111, 3128, 3129, 3139, 3155, 3495, 3592
Zero-point energy: 698.0 kJ/mol
Entropy at 298.15 K (vibrations below 60 cm^-1 counted as 60): 535.6 J/(mol K)
Rotational constants (GHz): 1.284, 0.505, 0.487

31
CN(C)[C@@](N)(C#N)C[Si](C)(C)C
C -2.52 0.56 2.31
H 1.49 -2.95 -0.72
C 1.01 -2.42 -1.54
H -2.89 1.50 1.90
C 3.04 -0.16 -1.47
C -0.32 1.37 2.70
H 0.69 0.01 -3.70
H -3.12 -0.26 1.93
C -1.26 1.45 -0.10
Si 1.21 -0.57 -1.37
H 3.46 -0.51 -2.42
H -0.76 0.09 -2.70
N -1.10 0.34 2.04
N -1.60 2.46 -0.55
N -1.53 -0.90 -0.01
H -0.49 2.37 2.27
H -2.53 -0.75 0.01
C -0.81 0.21 0.60
H 1.47 -2.76 -2.47
H 0.41 1.40 -2.65
C 0.30 0.32 -2.73
H 1.03 -0.73 1.09
H 1.22 0.94 0.57
C 0.68 0.01 0.36
H 3.21 0.91 -1.41
H 3.60 -0.63 -0.66
H -0.04 -2.70 -1.57
H 0.74 1.14 2.65
H -2.66 0.58 3.39
H -0.61 1.40 3.75
H -1.32 -1.74 0.53

## C#Cc1ccc(CC)cc1C, C11H12

Frequencies (harmonic, cm-1): 30, 75, 114, 135, 159, 213, 216, 295, 305, 383, 416, 450, 479, 517, 594, 610, 620, 656, 691, 743, 749, 793, 846, 900, 927, 974, 997, 1021, 1064, 1084, 1092, 1137, 1178, 1227, 1264, 1273, 1308, 1327, 1361, 1412, 1419, 1450, 1488, 1495, 1497, 1504, 1514, 1535, 1610, 1659, 2159, 3037, 3041, 3043, 3084, 3106, 3118, 3119, 3132, 3159, 3175, 3201, 3463
Zero-point energy: 506.3 kJ/mol
Entropy at 298.15 K (vibrations below 60 cm^-1 counted as 60): 431.5 J/(mol K)
Rotational constants (GHz): 2.526, 0.657, 0.550

23
C#Cc1ccc(CC)cc1C
H 5.34 0.79 0.03
C -0.34 -0.79 0.36
H -0.86 -1.51 0.99
H -0.95 1.42 -2.12
C 1.69 0.31 -0.30
H -4.39 0.58 0.16
C 4.29 0.66 -0.06
H 1.49 1.75 -1.86
C -1.07 -0.07 -0.58
H 2.28 -0.77 2.26
C 3.10 0.50 -0.17
C -3.31 0.71 0.25
C 1.03 -0.63 0.52
C 0.97 1.04 -1.24
H 1.13 -2.11 2.07
H -2.88 -0.06 -1.71
C -2.56 -0.24 -0.68
H -2.83 -1.27 -0.45
H -3.07 1.75 0.02
C 1.80 -1.43 1.54
C -0.40 0.85 -1.38
H 2.58 -2.01 1.06
H -3.03 0.53 1.29